Calculated reaction enthalpies from bond strengths (isolated molecules, 298.15 K, bond dissociation enthalpies in kJ/mol, from a machine-learned potential, ±2 kJ/mol):

C#CCCC(O)C(O)C1CO1 + ammonia (N) → C#CCCC(N)O + hydroxymethyloxirane (OCC1CO1)
Broken: C-C in C#CCCC(O)C(O)C1CO1 343, N-H in ammonia (N) 449
Formed: C-N in C#CCCC(N)O 367, C-H in hydroxymethyloxirane (OCC1CO1) 387
ΔH = 792 - 754 = 38 kJ/mol